**Computed geometry (gas phase, Å, at the energy minimum)**

34
C13H15F2O3P
H 1.201 3.295 -1.969
H 0.819 2.703 1.973
C 0.034 -1.942 -1.266
H 0.998 1.549 -1.743
P -0.342 2.885 -0.158
H -1.475 0.127 -4.157
C 0.476 2.508 -1.762
C -0.633 0.011 0.033
C -1.267 1.348 0.131
O 1.949 -3.509 2.031
H 0.637 -1.546 3.978
C -2.572 1.466 0.419
H -2.964 -0.383 0.552
F -1.684 -1.805 -3.699
H -0.264 2.502 -2.560
H 1.829 3.449 0.729
C 1.458 -2.411 2.198
H 1.619 1.690 0.752
H 2.245 -2.292 4.153
O -1.308 -0.143 -2.198
C 1.609 -1.693 3.510
C -1.053 -0.604 -3.477
C 0.025 -0.561 1.119
H 0.014 -0.757 -3.639
H 2.041 -0.705 3.361
H 1.213 -3.390 -0.211
C 0.697 -2.442 -0.160
H -3.054 2.431 0.492
C 0.711 -1.771 1.065
F -0.030 0.119 2.274
C 1.121 2.645 0.929
C -0.621 -0.715 -1.165
O -3.434 0.453 0.647
H 0.001 -2.512 -2.181

Structure: CC(=O)c1ccc(OCF)c(/C(=C\O)P(C)C)c1F

48
C15H25N2O4PS
S -0.901 -1.668 1.906
O -1.363 -1.724 3.262
H 1.148 -1.395 2.773
H 3.913 -1.832 -1.140
C -2.049 -0.608 1.107
H 0.541 3.283 2.149
H -0.207 0.655 3.247
P 2.119 -2.690 0.391
C 1.624 -0.907 0.726
C -0.343 2.754 1.762
C -3.097 0.097 1.614
H -3.763 2.178 -3.423
C 0.903 1.433 0.202
H 1.357 -2.468 -1.971
H 3.073 0.633 -1.179
C -3.628 0.815 0.508
C 2.140 0.193 -1.544
C 0.696 -0.823 1.958
H 0.204 -3.340 -0.939
N 1.569 1.092 -2.549
C 3.831 -2.456 -0.252
H -4.461 1.496 0.510
N -0.029 1.412 1.315
C 0.490 0.617 2.408
H -4.894 1.314 -2.355
O -1.909 -0.413 -0.216
H 2.384 -0.789 -1.948
H 4.453 -2.033 0.537
H -3.415 0.101 2.641
H 1.462 1.002 2.764
O -1.919 0.618 -2.711
C 1.158 0.044 -0.387
H 4.228 -3.444 -0.485
H 1.876 1.859 0.518
H 0.505 2.084 -0.573
H -1.092 2.710 2.552
C 1.257 -3.179 -1.153
H 2.568 -0.496 1.117
C -3.947 1.850 -2.405
H 1.691 -4.129 -1.468
H 2.168 1.135 -3.362
H 0.222 -0.332 -0.804
C -2.824 0.948 -1.970
H 0.672 0.733 -2.861
H -4.019 2.714 -1.745
H -0.747 3.328 0.929
O -0.787 -2.855 1.117
C -2.858 0.485 -0.575

Structure: CC(=O)c1ccc(S(=O)(=O)[C@@H]2CN(C)C[C@@H](CN)[C@@H]2P(C)C)o1

48
C15H25N2O4PS
O -0.951 -1.325 -2.395
H 0.151 2.046 1.254
C 3.466 -2.679 -1.396
H 0.924 0.929 -0.543
C -0.507 5.018 -0.808
H -0.228 -4.162 1.356
H 1.914 1.786 1.216
C -0.817 -0.025 3.053
H 2.831 -0.422 -0.121
H 1.633 -3.858 -0.020
C 0.804 -0.144 -0.703
O -0.967 2.333 -1.475
C 0.074 -0.800 0.473
O -2.879 5.134 -0.498
H 2.227 -2.525 0.985
H -1.285 -0.996 3.187
H 0.122 4.458 -0.115
H 1.104 2.096 2.745
H 3.418 -3.758 -1.529
H -2.320 -3.368 2.298
H -0.381 -2.603 -0.572
S -0.195 -0.125 -2.199
C 1.606 -2.775 0.107
C -1.396 1.078 -1.751
N 2.142 -2.167 -1.103
C 1.000 1.601 1.779
O 0.617 0.412 -3.248
C -1.906 4.471 -0.791
C 0.168 -2.334 0.334
C -3.193 2.265 -1.220
H 3.833 -2.233 -2.319
H -0.001 -2.798 2.438
H 4.186 -2.459 -0.592
N -1.893 -2.825 1.560
C -2.745 0.971 -1.607
C -2.082 3.052 -1.149
H -0.071 4.901 -1.800
H -2.334 -3.117 0.696
H 2.598 -0.292 -1.875
H -0.598 0.406 4.030
H -1.522 0.622 2.527
H -3.320 0.076 -1.763
P 0.758 -0.193 2.120
H -4.197 2.591 -1.013
C 2.185 -0.727 -0.966
H -0.980 -0.506 0.453
C -0.458 -3.098 1.491
H -0.533 6.065 -0.528

Structure: CC(=O)c1ccc(S(=O)(=O)[C@@H]2CN(C)C[C@@H](CN)[C@H]2P(C)C)o1